Computed conformers (isolated molecules, atoms numbered as in the SMILES, hydrogens last, ±0.004 eV)

CC[C@@H](O)[C@@H](O)c1ccco1:

| conformer | shape | energy above the lowest (eV) |
| --- | --- | --- |
| 1 | C1-C2-C3-O4 63°; C2-C3-O4-H18 62°; C2-C3-C5-O6 -178°; C3-C5-O6-H20 37°; C3-C5-C7-C8 125°; hydrogen bond O6-H···O4 2.17 Å | 0.000 |
| 2 | C1-C2-C3-O4 64°; C2-C3-O4-H18 176°; C2-C3-C5-O6 179°; C3-C5-O6-H20 166°; C3-C5-C7-C8 -38° | 0.036 |
| 3 | C1-C2-C3-O4 -180°; C2-C3-O4-H18 176°; C2-C3-C5-O6 -177°; C3-C5-O6-H20 166°; C3-C5-C7-C8 -50°; hydrogen bond O4-H···O6 2.21 Å | 0.049 |
| 4 | C1-C2-C3-O4 61°; C2-C3-O4-H18 72°; C2-C3-C5-O6 -62°; C3-C5-O6-H20 -166°; C3-C5-C7-C8 -110° | 0.058 |
| 5 | C1-C2-C3-O4 -49°; C2-C3-O4-H18 66°; C2-C3-C5-O6 178°; C3-C5-O6-H20 38°; C3-C5-C7-C8 122°; hydrogen bond O6-H···O4 2.19 Å | 0.066 |

CC[C@@H](O)[C@H](O)c1ccco1:

| conformer | shape | energy above the lowest (eV) |
| --- | --- | --- |
| 1 | C1-C2-C3-O4 60°; C2-C3-O4-H18 166°; C2-C3-C5-O6 -172°; C3-C5-O6-H20 -82°; C3-C5-C7-C8 -117°; hydrogen bond O4-H···O6 2.18 Å | 0.000 |
| 2 | C1-C2-C3-O4 63°; C2-C3-O4-H18 -172°; C2-C3-C5-O6 -65°; C3-C5-O6-H20 -37°; C3-C5-C7-C8 114°; hydrogen bond O6-H···O4 2.20 Å | 0.006 |
| 3 | C1-C2-C3-O4 172°; C2-C3-O4-H18 -174°; C2-C3-C5-O6 -68°; C3-C5-O6-H20 -37°; C3-C5-C7-C8 -129°; hydrogen bond O6-H···O4 2.16 Å | 0.030 |
| 4 | C1-C2-C3-O4 -62°; C2-C3-O4-H18 174°; C2-C3-C5-O6 179°; C3-C5-O6-H20 177°; C3-C5-C7-C8 84°; hydrogen bond O4-H···O6 2.23 Å | 0.031 |
| 5 | C1-C2-C3-O4 62°; C2-C3-O4-H18 -68°; C2-C3-C5-O6 -178°; C3-C5-O6-H20 43°; C3-C5-C7-C8 91°; hydrogen bond O6-H···O4 2.13 Å | 0.051 |

NC1CCN(S)CC1:

| conformer | shape | energy above the lowest (eV) |
| --- | --- | --- |
| 1 | H9-N1-C2-C3 61°; C4-N5-S6-H16 -65°; N1 on C2 equatorial; S6 on N5 equatorial | 0.000 |
| 2 | H9-N1-C2-C3 60°; C4-N5-S6-H16 65°; N1 on C2 equatorial; S6 on N5 equatorial | 0.003 |
| 3 | H9-N1-C2-C3 -179°; C4-N5-S6-H16 -66°; N1 on C2 equatorial; S6 on N5 axial | 0.065 |
| 4 | H9-N1-C2-C3 61°; C4-N5-S6-H16 117°; N1 on C2 equatorial; S6 on N5 equatorial | 0.113 |
| 5 | H9-N1-C2-C3 -60°; C4-N5-S6-H16 117°; N1 on C2 equatorial; S6 on N5 equatorial | 0.117 |

O=C(N/C=C/[C@@H]1CCCC[C@@H]1OC1CCCC1)C1CCCC1:

| conformer | shape | energy above the lowest (eV) |
| --- | --- | --- |
| 1 | O1-C2-N3-C4 -2°; C2-N3-C4-C5 11°; C4-C5-C6-C7 -119°; C10-C11-O12-C13 96°; C11-O12-C13-C14 -167°; C5 on C6 equatorial; O12 on C11 axial | 0.000 |
| 2 | O1-C2-N3-C4 1°; C2-N3-C4-C5 176°; C4-C5-C6-C7 124°; C10-C11-O12-C13 95°; C11-O12-C13-C14 159°; C5 on C6 equatorial; O12 on C11 axial | 0.044 |
| 3 | O1-C2-N3-C4 0°; C2-N3-C4-C5 -169°; C4-C5-C6-C7 61°; C10-C11-O12-C13 111°; C11-O12-C13-C14 171°; C5 on C6 equatorial; O12 on C11 axial | 0.045 |
| 4 | O1-C2-N3-C4 0°; C2-N3-C4-C5 179°; C4-C5-C6-C7 -123°; C10-C11-O12-C13 106°; C11-O12-C13-C14 -54°; C5 on C6 equatorial; O12 on C11 axial | 0.078 |
| 5 | O1-C2-N3-C4 180°; C2-N3-C4-C5 -179°; C4-C5-C6-C7 21°; C10-C11-O12-C13 124°; C11-O12-C13-C14 167°; C5 on C6 equatorial; O12 on C11 axial | 0.104 |

O=C(N/C=C/[C@@H]1CCCC[C@H]1OC1CCCC1)C1CCCC1:

| conformer | shape | energy above the lowest (eV) |
| --- | --- | --- |
| 1 | O1-C2-N3-C4 -1°; C2-N3-C4-C5 -178°; C4-C5-C6-C7 5°; C10-C11-O12-C13 -120°; C11-O12-C13-C14 73°; C5 on C6 equatorial; O12 on C11 equatorial | 0.000 |
| 2 | O1-C2-N3-C4 3°; C2-N3-C4-C5 -4°; C4-C5-C6-C7 4°; C10-C11-O12-C13 -91°; C11-O12-C13-C14 166°; C5 on C6 equatorial; O12 on C11 equatorial | 0.064 |
| 3 | O1-C2-N3-C4 0°; C2-N3-C4-C5 -177°; C4-C5-C6-C7 -9°; C10-C11-O12-C13 -165°; C11-O12-C13-C14 136°; C5 on C6 axial; O12 on C11 axial | 0.115 |
| 4 | O1-C2-N3-C4 -178°; C2-N3-C4-C5 179°; C4-C5-C6-C7 2°; C10-C11-O12-C13 -115°; C11-O12-C13-C14 71°; C5 on C6 equatorial; O12 on C11 equatorial | 0.122 |
| 5 | O1-C2-N3-C4 177°; C2-N3-C4-C5 -180°; C4-C5-C6-C7 135°; C10-C11-O12-C13 -149°; C11-O12-C13-C14 81°; C5 on C6 axial; O12 on C11 axial | 0.177 |

O=C(N/C=C\[C@@H]1CCCC[C@@H]1OC1CCCC1)C1CCCC1:

| conformer | shape | energy above the lowest (eV) |
| --- | --- | --- |
| 1 | O1-C2-N3-C4 -1°; C2-N3-C4-C5 164°; C4-C5-C6-C7 -147°; C10-C11-O12-C13 61°; C11-O12-C13-C14 -94°; C5 on C6 axial; O12 on C11 equatorial; hydrogen bond N3-H···O12 2.29 Å | 0.000 |
| 2 | O1-C2-N3-C4 -3°; C2-N3-C4-C5 -172°; C4-C5-C6-C7 -160°; C10-C11-O12-C13 121°; C11-O12-C13-C14 170°; C5 on C6 equatorial; O12 on C11 axial | 0.032 |
| 3 | O1-C2-N3-C4 2°; C2-N3-C4-C5 178°; C4-C5-C6-C7 -77°; C10-C11-O12-C13 176°; C11-O12-C13-C14 -61°; C5 on C6 axial; O12 on C11 equatorial | 0.047 |
| 4 | O1-C2-N3-C4 -177°; C2-N3-C4-C5 176°; C4-C5-C6-C7 -139°; C10-C11-O12-C13 120°; C11-O12-C13-C14 175°; C5 on C6 equatorial; O12 on C11 axial | 0.058 |
| 5 | O1-C2-N3-C4 -2°; C2-N3-C4-C5 -177°; C4-C5-C6-C7 -104°; C10-C11-O12-C13 111°; C11-O12-C13-C14 173°; C5 on C6 equatorial; O12 on C11 axial | 0.109 |